## Reaction enthalpies from bond strengths, computed (gas phase, 298.15 K, bond dissociation enthalpies in kcal/mol, ±0.5 kcal/mol)

OC(Cl)C(F)(F)F + OO → OC(O)Cl + OC(F)(F)F: ΔH -72.3 kcal/mol
  broken: C-C in OC(Cl)C(F)(F)F 91.5, O-O in OO 50.1
  formed: C-O in OC(O)Cl 99.3, C-O in OC(F)(F)F 114.6

OC(Cl)C1CC1 + CCl → CC(O)(Cl)C1CC1 + Cl: ΔH -12.5 kcal/mol
  broken: C-H in OC(Cl)C1CC1 93.5, C-Cl in CCl 83.6
  formed: C-C in CC(O)(Cl)C1CC1 86.6, H-Cl in Cl 103.0

OC(Cl)C1CCC1 + ClCl → OC(Cl)(Cl)C1CCC1 + Cl: ΔH -30.3 kcal/mol
  broken: C-H in OC(Cl)C1CCC1 94.5, Cl-Cl in ClCl 57.8
  formed: C-Cl in OC(Cl)(Cl)C1CCC1 79.6, H-Cl in Cl 103.0